Bond strengths of COC(=O)c1cnc(S(=O)(=O)C23CNCCC2C(NC(C)=O)C3)[nH]1, calculated (isolated molecules, 298.15 K, from a machine-learned potential, ±0.8 kcal/mol):

| bond | radicals formed | bond dissociation enthalpy (kcal/mol) |
| --- | --- | --- |
| C-S | COC(=O)c1cnc([S](=O)=O)[nH]1 + CC(=O)NC1C[C]2CNCCC21 | 80.1 |
| C-S | COC(=O)c1cn[c][nH]1 + CC(=O)NC1CC2([S](=O)=O)CNCCC12 | 82.8 |
| C-H | COC(=O)c1cnc(S(=O)(=O)C23[CH]NCCC2C(NC(C)=O)C3)[nH]1 + [H] (hydrogen atom) | 88.0 |
| C-C | COC(=O)c1cnc(S(=O)(=O)C23CNCCC2C(N[C]=O)C3)[nH]1 + [CH3] (methyl radical) | 88.6 |
| C-O | [CH3] (methyl radical) + CC(=O)NC1CC2(S(=O)(=O)c3ncc(C([O])=O)[nH]3)CNCCC12 | 90.3 |
| C-H | COC(=O)c1cnc(S(=O)(=O)C23CN[CH]CC2C(NC(C)=O)C3)[nH]1 + [H] (hydrogen atom) | 92.3 |
| N-H | COC(=O)c1cnc(S(=O)(=O)C23C[N]CCC2C(NC(C)=O)C3)[nH]1 + [H] (hydrogen atom) | 95.7 |
| C-H | COC(=O)c1cnc(S(=O)(=O)C23CNCC[C]2C(NC(C)=O)C3)[nH]1 + [H] (hydrogen atom) | 96.3 |
| C-N | COC(=O)c1cnc(S(=O)(=O)C23CNCCC2C([NH])C3)[nH]1 + C[C]=O (acetyl radical) | 97.1 |
| C-H | COC(=O)c1cnc(S(=O)(=O)C23CNCCC2[C](NC(C)=O)C3)[nH]1 + [H] (hydrogen atom) | 97.9 |
| C-H | COC(=O)c1cnc(S(=O)(=O)C23CNC[CH]C2C(NC(C)=O)C3)[nH]1 + [H] (hydrogen atom) | 98.3 |
| C-H | [CH2]OC(=O)c1cnc(S(=O)(=O)C23CNCCC2C(NC(C)=O)C3)[nH]1 + [H] (hydrogen atom) | 98.4 |
| C-H | [CH2]C(=O)NC1CC2(S(=O)(=O)c3ncc(C(=O)OC)[nH]3)CNCCC12 + [H] (hydrogen atom) | 98.4 |
| C-N | COC(=O)c1cnc(S(=O)(=O)C23C[CH]C2CCNC3)[nH]1 + CC([NH])=O | 98.5 |
| C-H | COC(=O)c1cnc(S(=O)(=O)C23[CH]C(NC(C)=O)C2CCNC3)[nH]1 + [H] (hydrogen atom) | 101.1 |
| C-O | C[O] (methoxy radical) + CC(=O)NC1CC2(S(=O)(=O)c3ncc([C]=O)[nH]3)CNCCC12 | 101.8 |
| N-H | COC(=O)C1=CN=C(S(=O)(=O)C23CNCCC2C(NC(C)=O)C3)[N]1 + [H] (hydrogen atom) | 105.9 |
| N-H | COC(=O)c1cnc(S(=O)(=O)C23CNCCC2C([N]C(C)=O)C3)[nH]1 + [H] (hydrogen atom) | 106.7 |
| C-C | CO[C]=O + CC(=O)NC1CC2(S(=O)(=O)c3nc[c][nH]3)CNCCC12 | 115.6 |
| C-H | COC(=O)c1[c]nc(S(=O)(=O)C23CNCCC2C(NC(C)=O)C3)[nH]1 + [H] (hydrogen atom) | 117.3 |